## Computed conformers of C=Cc1cccc(NCS(C)(=O)=O)c1 (isolated molecules, atoms numbered as in the SMILES, hydrogens last, ±0.1 kcal/mol)

conformer  shape                                                                      relative energy (kcal/mol)
1          C1-C2-C3-C4 -177°; C6-C7-N8-C9 49°; C7-N8-C9-S10 80°; N8-C9-S10-C11 -73°   0.00
2          C1-C2-C3-C4 174°; C6-C7-N8-C9 45°; C7-N8-C9-S10 80°; N8-C9-S10-C11 -72°    0.01
3          C1-C2-C3-C4 168°; C6-C7-N8-C9 -143°; C7-N8-C9-S10 81°; N8-C9-S10-C11 -70°  0.02
4          C1-C2-C3-C4 176°; C6-C7-N8-C9 136°; C7-N8-C9-S10 -80°; N8-C9-S10-C11 73°   0.02
5          C1-C2-C3-C4 8°; C6-C7-N8-C9 44°; C7-N8-C9-S10 81°; N8-C9-S10-C11 -71°      0.07